# Geometry and vibrations of N#Cc1ccc([C@H]2C=C[C@@H]([SiH3])C=C2)cc1, C13H13NSi, calculated (gas phase, Å, at the energy minimum)

28
C13H13NSi
H 3.165 2.735 2.031
H -2.194 -2.454 -3.217
H 2.683 1.026 3.660
H -0.771 2.346 -1.005
N 0.570 -4.264 -4.301
C -1.467 -2.017 -2.548
H -0.202 0.317 3.515
C 0.254 -3.448 -3.542
H -1.650 -0.763 1.943
C 0.526 1.933 2.191
C -0.292 0.723 2.514
H 0.362 2.702 2.955
H 0.673 3.430 0.569
H 2.706 0.483 1.314
C 0.206 2.491 0.840
C 0.809 -1.877 -1.741
H 1.154 -0.468 -0.168
C -1.840 -1.040 -1.635
H -2.388 0.757 0.079
H -2.871 -0.714 -1.594
H 1.836 -2.209 -1.789
C -0.139 -2.438 -2.602
C -0.600 1.890 -0.037
C -1.101 0.121 1.641
C 0.422 -0.903 -0.836
Si 2.368 1.522 2.305
C -0.905 -0.474 -0.771
C -1.315 0.593 0.228

Harmonic vibrations (cm^-1): 18, 44, 62, 108, 138, 153, 158, 179, 234, 280, 288, 401, 406, 418, 501, 501, 528, 551, 570, 582, 614, 647, 652, 656, 739, 760, 778, 828, 852, 855, 875, 912, 919, 942, 959, 962, 974, 991, 994, 996, 1000, 1012, 1040, 1102, 1127, 1140, 1186, 1197, 1218, 1224, 1228, 1265, 1323, 1330, 1354, 1359, 1400, 1437, 1446, 1544, 1612, 1657, 1672, 1720, 2246, 2252, 2258, 2279, 2999, 3002, 3153, 3153, 3173, 3175, 3180, 3189, 3208, 3209
Zero-point energy: 135.9 kcal/mol
Entropy at 298.15 K (vibrations below 60 cm^-1 counted as 60): 491.8 J/(mol K)
Rotational constants (GHz): 1.209, 0.267, 0.239